## Geometry, computed (gas phase, Å, at the energy minimum)

27
C10H14ClNS
H 0.643 -0.349 2.377
C -2.301 0.337 -0.398
H -1.601 -0.984 -1.939
C -1.563 -0.435 0.722
C -0.218 0.671 -1.722
C -1.662 0.335 1.966
H 0.326 1.361 0.260
H -0.258 1.737 -1.953
C 0.511 0.484 -0.373
C 2.840 0.135 0.613
H 2.681 0.898 1.377
C -0.078 -0.727 0.367
H 0.375 0.203 -2.510
H -2.275 1.406 -0.180
C 2.013 0.402 -0.631
H 2.209 -0.394 -1.352
C 0.708 -1.122 1.612
H -0.060 -1.592 -0.302
H -3.349 0.040 -0.405
S 2.445 -1.487 1.301
H 3.904 0.108 0.383
Cl 0.003 -2.594 2.341
H 2.331 1.342 -1.092
H -2.215 0.539 -2.541
C -1.632 0.089 -1.737
H -2.057 -1.390 0.897
N -1.720 0.988 2.920
SMILES: N#C[C@H]1CCC[C@@H]2CCS[C@H](Cl)[C@H]21

28
C10H16N2
H 2.669 -1.276 -1.190
H 3.033 -0.835 0.485
H 0.350 -2.596 -0.685
C 0.450 0.818 -0.013
C -1.419 -1.357 -0.799
H 0.842 -1.023 1.017
H -2.466 0.657 1.862
H -1.396 -1.528 1.372
H -2.984 -1.312 0.669
C 0.921 -0.650 -0.008
H -1.913 -2.272 -1.126
H -0.101 0.743 2.054
H 3.580 1.080 -0.774
C 2.416 -0.583 -0.386
C 1.756 1.597 0.048
H -1.742 -0.584 -1.499
H 2.115 1.635 1.089
C -0.516 1.126 1.118
N 2.610 0.801 -0.823
C -2.647 1.263 -0.097
C 0.098 -1.558 -0.913
H 0.398 -1.386 -1.950
C -1.913 0.512 0.931
H 1.660 2.617 -0.321
C -1.944 -0.993 0.594
H -0.021 1.044 -0.974
N -3.208 1.853 -0.919
H -0.630 2.206 1.237
SMILES: N#C[C@H]1CCC[C@H]2CNC[C@@H]2C1

28
C10H16N2
H 0.212 -1.886 1.695
C -0.897 1.164 -0.729
C 0.616 -0.914 -0.151
C -0.144 -0.555 -2.436
H -0.598 -2.599 -0.781
H -1.191 -1.081 1.024
H -1.814 1.108 1.904
H 0.472 2.419 0.365
C 0.217 0.213 -1.146
H 0.133 -0.021 -3.343
H -1.225 -0.722 -2.465
C -0.561 2.071 0.453
H -1.189 2.962 0.410
C 1.517 0.600 2.175
N 0.511 -1.860 -2.374
C 0.102 0.213 2.133
H -1.130 1.789 -1.595
N 2.629 0.921 2.183
H -0.611 2.181 2.597
H -0.154 -0.114 3.143
H 1.106 0.819 -1.340
C 0.409 -2.211 -0.961
H 1.118 -2.994 -0.700
H 1.683 -0.815 0.062
C -0.114 -0.977 1.183
H 1.490 -1.744 -2.610
C -0.775 1.434 1.819
H -1.811 0.600 -0.515
SMILES: N#C[C@H]1CCC[C@@H]2CNC[C@@H]2C1